## Tautomeric equilibria, computed (isolated molecules, 298.15 K, machine-learned potential, ±2 kJ/mol)

tautomer A: tautomer B | ΔH (A to B) (kJ/mol) | ΔG (A to B) (kJ/mol) | B at equilibrium (%)
- CC(=O)N=Cc1cccs1: C=C(O)N=Cc1cccs1 | 61.0 | 63.9 | <1
- C#CCOC(=O)NCC(C)=O: C#CCOC(O)=NCC(C)=O | 80.8 | 87.2 | <1
- C#CCOC(=O)NCC(C)=O: C#CCOC(=O)NCC(=C)O | 45.1 | 52.1 | <1
- C#CCOC(=O)NCC(C)=O: C#CCOC(=O)NC=C(C)O | 31.3 | 37.7 | <1
- C#CCOC(=O)NCC(C)=O: C#CCOC(O)=NC=C(C)O | 96.3 | 100.6 | <1
- CC(C)(C)CNC(=O)c1cccc(C(F)(F)F)c1: CC(C)(C)CN=C(O)c1cccc(C(F)(F)F)c1 | 53.9 | 53.2 | <1
- CC(=O)Oc1cc(OC(C)=O)on1: C=C(O)Oc1cc(OC(=C)O)on1 | 203.6 | 209.7 | <1
- CC(=O)Oc1cc(OC(C)=O)on1: C=C(O)Oc1cc(OC(C)=O)on1 | 93.8 | 99.0 | <1
- CC(=O)Oc1cc(OC(C)=O)on1: C=C(O)Oc1cc(OC(C)=O)no1 | 109.8 | 111.3 | <1
- COCSCNC(C)=O: C=C(O)NCSCOC | 105.5 | 112.4 | <1
- COCSCNC(C)=O: COCSCN=C(C)O | 51.3 | 57.6 | <1
- OCc1c[nH]c(Cc2ccccc2)n1: OCC1=CNC(=Cc2ccccc2)N1 | 92.5 | 92.9 | <1
- OCc1c[nH]c(Cc2ccccc2)n1: OCc1cnc(Cc2ccccc2)[nH]1 | 3.4 | 3.1 | 22
- O=C(O)C1NCNC(C(F)F)C1O: OC(O)=C1NCNC(C(F)F)C1O | 89.5 | 86.5 | <1
- CC(=O)Oc1ccc(C)s1: C=C(O)Oc1ccc(C)s1 | 108.9 | 109.8 | <1